## Tautomeric equilibria, computed (isolated molecules, 298.15 K, ±0.014 eV)

{"tautomer_a": "N=C(N)CC(N)=O", "tautomer_b": "NC(=O)C=C(N)N", "delta_h_a_to_b_ev": -0.055, "delta_g_a_to_b_ev": -0.028}
{"tautomer_a": "N=C(N)CC(N)=O", "tautomer_b": "N=C(N)C=C(N)O", "delta_h_a_to_b_ev": 0.341, "delta_g_a_to_b_ev": 0.383}
{"tautomer_a": "N=C(N)CC(N)=O", "tautomer_b": "N=C(N)CC(=N)O", "delta_h_a_to_b_ev": 0.592, "delta_g_a_to_b_ev": 0.603}
{"tautomer_a": "N=C(N)CC(N)=O", "tautomer_b": "N=C(O)C=C(N)N", "delta_h_a_to_b_ev": 0.588, "delta_g_a_to_b_ev": 0.624}